Vibrations (calculated, isolated molecules, harmonic)

O=C(Nc1cc(Cl)c2[nH]cc(Br)c2c1)O[C@@H]1C[C@H](CO)SN1, C13H13BrClN3O3S

Harmonic vibrations (cm^-1): 9, 21, 34, 58, 61, 78, 83, 102, 122, 152, 169, 193, 207, 220, 237, 254, 264, 294, 319, 355, 359, 366, 411, 423, 436, 450, 525, 527, 546, 552, 594, 606, 621, 629, 657, 667, 712, 740, 753, 784, 796, 809, 822, 854, 861, 877, 896, 909, 928, 956, 978, 985, 1021, 1036, 1069, 1097, 1110, 1120, 1137, 1189, 1193, 1226, 1230, 1239, 1253, 1261, 1298, 1317, 1329, 1345, 1350, 1366, 1380, 1391, 1408, 1441, 1449, 1460, 1478, 1501, 1519, 1558, 1590, 1626, 1684, 1776, 3010, 3075, 3084, 3088, 3116, 3144, 3181, 3253, 3275, 3534, 3631, 3681, 3750
Zero-point energy: 679.1 kJ/mol
Entropy at 298.15 K (vibrations below 60 cm^-1 counted as 60): 634.3 J/(mol K)
Rotational constants (GHz): 0.289, 0.082, 0.066

O=C(Nc1cc(F)c(OC(F)(F)F)nn1)c1nn[nH]n1, C7H3F4N7O2

Harmonic vibrations (cm^-1): 21, 34, 43, 63, 64, 83, 122, 158, 169, 205, 230, 259, 284, 332, 385, 392, 463, 469, 474, 514, 540, 566, 626, 634, 635, 660, 688, 697, 726, 742, 759, 773, 810, 833, 906, 929, 948, 1005, 1038, 1060, 1122, 1165, 1187, 1210, 1229, 1239, 1260, 1264, 1275, 1284, 1316, 1352, 1451, 1476, 1490, 1532, 1581, 1624, 1659, 1775, 3252, 3562, 3651
Zero-point energy: 348.7 kJ/mol
Entropy at 298.15 K (vibrations below 60 cm^-1 counted as 60): 545.0 J/(mol K)
Rotational constants (GHz): 1.067, 0.124, 0.113

O=C(Nc1cc(O)cc(Cl)c1)Nc1cc(CO)nc2cnnnc12, C14H11ClN6O3

Harmonic vibrations (cm^-1): 10, 21, 44, 55, 69, 75, 111, 125, 146, 161, 176, 193, 200, 232, 245, 257, 277, 293, 329, 372, 377, 401, 417, 431, 434, 464, 498, 525, 532, 545, 554, 568, 604, 610, 630, 637, 687, 690, 695, 741, 766, 791, 831, 835, 835, 864, 873, 894, 907, 910, 966, 973, 1008, 1012, 1028, 1030, 1051, 1111, 1126, 1158, 1166, 1189, 1194, 1206, 1232, 1268, 1269, 1300, 1307, 1328, 1346, 1367, 1387, 1423, 1425, 1455, 1474, 1484, 1507, 1522, 1570, 1583, 1595, 1624, 1655, 1662, 1664, 1777, 3011, 3040, 3192, 3197, 3230, 3235, 3247, 3548, 3632, 3719, 3836
Zero-point energy: 659.5 kJ/mol
Entropy at 298.15 K (vibrations below 60 cm^-1 counted as 60): 624.5 J/(mol K)
Rotational constants (GHz): 0.433, 0.083, 0.070

O=C(Nc1cc(OC(F)(F)F)cc([N+](=O)[O-])c1)n1cc(O)nn1, C10H6F3N5O5

Harmonic vibrations (cm^-1): 16, 26, 34, 48, 55, 71, 84, 102, 142, 150, 170, 187, 229, 260, 266, 285, 334, 347, 354, 406, 421, 432, 440, 514, 517, 525, 580, 600, 617, 627, 645, 650, 673, 680, 710, 723, 741, 755, 759, 787, 810, 883, 887, 897, 898, 923, 964, 1015, 1023, 1040, 1052, 1127, 1128, 1189, 1200, 1224, 1232, 1246, 1274, 1288, 1308, 1315, 1326, 1372, 1384, 1404, 1477, 1502, 1517, 1595, 1603, 1650, 1664, 1684, 1814, 3223, 3255, 3268, 3315, 3556, 3816
Zero-point energy: 480.3 kJ/mol
Entropy at 298.15 K (vibrations below 60 cm^-1 counted as 60): 606.3 J/(mol K)
Rotational constants (GHz): 0.436, 0.109, 0.089

O=C(Nc1cc(OCCO)nc2[nH]nnc12)c1ccncc1, C13H12N6O3

Harmonic vibrations (cm^-1): 24, 28, 40, 50, 64, 78, 111, 148, 155, 170, 206, 219, 228, 256, 308, 315, 347, 382, 382, 420, 428, 478, 507, 521, 546, 602, 608, 621, 637, 652, 674, 699, 713, 725, 750, 767, 795, 842, 854, 879, 888, 892, 904, 919, 986, 1000, 1008, 1010, 1012, 1045, 1065, 1086, 1100, 1109, 1112, 1137, 1186, 1216, 1233, 1243, 1255, 1260, 1286, 1306, 1316, 1357, 1379, 1388, 1394, 1401, 1423, 1433, 1440, 1453, 1496, 1511, 1526, 1557, 1568, 1608, 1644, 1655, 1679, 1757, 3040, 3086, 3110, 3152, 3178, 3184, 3194, 3218, 3270, 3604, 3670, 3831
Zero-point energy: 675.9 kJ/mol
Entropy at 298.15 K (vibrations below 60 cm^-1 counted as 60): 583.5 J/(mol K)
Rotational constants (GHz): 0.512, 0.134, 0.110